## Acidities of CC(C[N+](=O)[O-])OO (computed, gas phase, 298.15 K, ±0.02 eV)

ion formed	atom	deprotonation enthalpy (eV)
CC([CH-][N+](=O)[O-])OO	C	15.136
CC(C[N+](=O)[O-])O[O-]	O	15.426